Bonds broken and formed, calculated (gas phase, 298.15 K, bond dissociation enthalpies in kJ/mol, ±3 kJ/mol):

CCc1cccc(C2CC2)n1 + F → FC1CC1 + CCc1ccccn1: ΔH 84 kJ/mol
  broken: C-C in CCc1cccc(C2CC2)n1 462, F-H in F 570
  formed: C-F in FC1CC1 501, C-H in CCc1ccccn1 447

CC(=O)CC(=O)Nc1cccc(C=O)c1 + F → CC(=O)CC(=O)F + Nc1cccc(C=O)c1: ΔH 46 kJ/mol
  broken: C-N in CC(=O)CC(=O)Nc1cccc(C=O)c1 365, F-H in F 570
  formed: C-F in CC(=O)CC(=O)F 503, N-H in Nc1cccc(C=O)c1 386

NC(=O)C(N)C(=O)NCCc1ccccc1 + [H][H] → N + NC(C=O)C(=O)NCCc1ccccc1: ΔH 40 kJ/mol
  broken: N-C in NC(=O)C(N)C(=O)NCCc1ccccc1 442, H-H in [H][H] 435
  formed: N-H in N 449, C-H in NC(C=O)C(=O)NCCc1ccccc1 388